## Computed reaction enthalpies from bond strengths (isolated molecules, 298.15 K, bond dissociation enthalpies in kJ/mol, from a machine-learned potential, ±2 kJ/mol)

NCc1cccc(OCC=O)c1 + chloromethane (CCl) → methane (C) + NCc1cccc(OC(Cl)C=O)c1: ΔH -24 kJ/mol
  broken: H-C in NCc1cccc(OCC=O)c1 353, C-Cl in chloromethane (CCl) 350
  formed: H-C in methane (C) 438, C-Cl in NCc1cccc(OC(Cl)C=O)c1 289